Electron affinities of radicals, calculated (gas phase, 298.15 K, machine-learned potential, ±0.4 kcal/mol):

| radical | anion | electron affinity (kcal/mol) |
| --- | --- | --- |
| CC(C)C1C[N]1 | CC(C)C1C[N-]1 | 20.4 |